Calculated positions (Å) and forces (eV/Å, ±0.009), a distorted molecule. Atoms in the order of the SMILES, hydrogens last

CC#CC(C)C

Energy above the relaxed shape: 1.066 eV

C1: at (-3.150, 0.376, 0.170); force (2.051, -1.936, 4.609)
C2: at (-1.699, 0.061, 0.053); force (-1.780, 0.092, -0.218)
C3: at (-0.548, -0.218, -0.124); force (1.945, -1.172, 0.413)
C4: at (0.918, -0.596, -0.232); force (-2.035, 4.143, 1.288)
C5: at (1.489, 0.510, -1.106); force (3.583, -1.242, -2.720)
C6: at (1.613, -0.556, 1.149); force (1.588, 1.375, -3.151)
H7: at (-3.765, -0.482, -0.059); force (-0.152, 0.036, -0.199)
H8: at (-3.333, 1.209, -0.364); force (-1.089, 2.597, -1.888)
H9: at (-3.289, 0.640, 1.318); force (-0.116, -0.505, -2.308)
H10: at (0.981, -1.502, -0.734); force (0.358, -1.740, -0.626)
H11: at (1.502, 1.543, -0.778); force (-0.381, -0.144, 0.643)
H12: at (1.101, 0.515, -2.167); force (0.057, -0.138, 1.221)
H13: at (2.644, 0.210, -1.266); force (-2.214, 0.859, 0.316)
H14: at (1.198, -1.231, 1.745); force (-1.958, -2.804, 2.759)
H15: at (2.636, -0.905, 0.989); force (0.123, 0.426, 0.118)
H16: at (1.587, 0.416, 1.629); force (0.018, 0.152, -0.258)